## Reaction energies, computed (isolated molecules, 298.15 K, ±0.04 eV)

reaction                                                                                            ΔH (eV)  ΔG (eV)
CC(=O)OCNC(=O)OC(Cl)C(C)(C)C + Cl (hydrogen chloride) ⇌ CC(=O)OCNC(=O)OCC(C)(C)C + ClCl (chlorine)  1.336    1.291